Distorted molecules: calculated positions (pm) and forces (nN, ±0.014); atoms in the order of the SMILES, hydrogens last

## CO[C@H]1C(=O)NC(=O)[C@@H]1C(C)C

Energy above the relaxed shape: 62 zJ

25
positions, forces
C -23.7 -303.6 10.8 3.129 1.138 1.363
O 4.2 -189.9 -69.8 -0.035 0.539 0.960
C 46.4 -78.7 7.9 -0.010 -0.376 -0.531
C 195.6 -87.5 44.9 1.253 0.358 -0.979
O 257.1 -180.1 92.7 -0.803 0.389 0.020
N 254.9 32.7 5.3 -4.983 -1.620 -0.120
C 166.4 119.2 -59.8 0.398 -1.646 0.068
O 199.3 226.5 -99.7 -0.087 1.692 -0.562
C 29.8 48.8 -76.4 3.433 -0.641 1.783
C -82.9 137.8 -41.1 -1.263 3.094 1.060
C -75.7 198.8 102.7 3.215 -1.694 -1.159
C -213.2 67.4 -60.8 -2.588 -1.812 2.370
H -94.5 -280.1 86.4 -1.543 0.376 0.889
H 66.9 -337.4 63.1 -0.200 0.221 -0.303
H -55.2 -381.9 -50.0 -1.201 -1.711 -1.864
H -6.8 -70.4 103.7 -0.381 -0.329 -0.317
H 348.9 50.5 19.0 3.177 0.839 0.400
H 25.3 18.1 -179.4 -0.197 -0.237 -0.863
H -77.6 226.2 -107.7 -0.063 -0.774 0.095
H -154.1 267.5 119.6 -1.518 0.990 0.165
H -80.1 118.4 177.6 -0.025 0.527 -0.079
H 20.7 254.5 113.5 -1.181 -0.750 0.125
H -299.7 132.7 -39.2 0.743 -0.222 -0.303
H -226.8 25.7 -159.4 0.151 -0.140 -0.596
H -226.1 -19.9 13.2 0.580 1.786 -1.625

## FC(F)c1ccc(C2CC2)s1

Energy above the relaxed shape: 1525 zJ

19
positions, forces
F 283.5 223.3 -204.3 -3.776 -1.989 -2.110
C 190.6 115.9 -262.3 3.565 3.202 0.942
F 135.5 158.6 -379.5 -0.441 0.886 2.333
C 107.6 60.0 -156.0 3.257 1.459 -3.468
C 125.5 -61.3 -102.1 16.630 -7.714 -11.806
C 56.1 -126.1 -21.6 -12.956 -2.196 10.310
C -54.9 -3.6 -1.3 -2.986 -22.748 12.993
C -167.9 -21.3 95.0 -0.885 1.798 4.052
C -160.2 -104.2 255.7 -2.648 11.572 -9.359
C -151.3 62.4 233.4 -15.689 -10.574 -5.220
S -16.0 114.8 -72.9 -1.278 20.072 -7.897
H 266.3 50.3 -292.2 1.171 -2.252 -0.217
H 228.8 -149.6 -165.5 -4.042 4.486 2.693
H 45.3 -232.7 35.6 0.858 5.032 -3.024
H -273.2 -23.4 40.3 3.476 0.128 2.797
H -248.1 -150.5 256.3 -4.845 -3.222 1.517
H -68.7 -124.2 271.9 9.346 -4.796 2.092
H -256.9 77.7 267.6 2.792 2.897 0.298
H -62.4 83.4 262.2 8.449 3.960 3.072